**Enthalpies of isomers, computed (gas phase, 298.15 K)**

C6H9BrO4 (±2 kJ/mol)

isomer	enthalpy above the lowest of these (kJ/mol)
O=C(O)CCC(=O)C[C@H](O)Br	0.0
COC(=O)CC(=O)C[C@H](O)Br	58.4
CC(=O)OC(CBr)OC(C)=O	0.1
COC(=O)C[C@H](Br)OC(C)=O	22.8

C19H37N3O (±1.4 kJ/mol)

isomer	enthalpy above the lowest of these (kJ/mol)
CCO[C@H]1C[C@H]2[C@H](CCC[C@@H]2N(C)C)[C@H]2CCCC[C@@]12NNC	35.4
CCO[C@H]1C[C@H]2[C@H](CCC[C@H]2N(C)C)[C@@H]2CCCC[C@]21NNC	0.0
CCO[C@H]1C[C@H]2[C@H](CCC[C@H]2N(C)C)[C@H]2CCCC[C@]12NNC	38.0
CCO[C@H]1C[C@H]2[C@H](CCC[C@H]2N(C)C)[C@@H]2CCCC[C@@]21NNC	14.2

C8H15NO (±0.8 kJ/mol)

isomer	enthalpy above the lowest of these (kJ/mol)
C1CN[C@H]2OCCC[C@@H]2C1	0.0
C1CN[C@H]2OCCC[C@H]2C1	24.5

C7H5FN2O (±0.9 kJ/mol)

isomer	enthalpy above the lowest of these (kJ/mol)
N#C[C@H]1Nc2ccoc2[C@H]1F	4.1
N#C[C@H]1Nc2ccoc2[C@@H]1F	0.0

C11H12N2O (±3 kJ/mol)

isomer	enthalpy above the lowest of these (kJ/mol)
C=C(C)[C@H]1NC(=O)[C@@H]1c1ccncc1	112.3
NCc1ccc(Oc2ccccc2)[nH]1	96.4
CN(C)c1ccc2ccc(O)cc2n1	19.6
Nc1cc(CCO)c2ncccc2c1	0.0
COc1nc2ccc(C3CC3)cc2[nH]1	94.7
NCc1nc(Cc2ccccc2)co1	65.0
CCc1cc(-c2ccc(N)cc2)on1	119.8
N#C[C@](N)(C=O)CCc1ccccc1	91.3

C5H9ClO4 (±0.8 kJ/mol)

isomer	enthalpy above the lowest of these (kJ/mol)
COC(=O)C[C@H](O)[C@@H](O)Cl	1.1
COC(=O)C[C@H](O)[C@H](O)Cl	0.0

C9H13ClO3S (±1 kJ/mol)

isomer	enthalpy above the lowest of these (kJ/mol)
CCOC(=O)[C@]1(Cl)C[C@H](C)S[C@@H]1C=O	0.0
CCOC(=O)[C@]1(Cl)C[C@H](C)S[C@H]1C=O	8.4
CCOC(=O)[C@]1(Cl)C[C@@H](C)S[C@@H]1C=O	5.8
CCOC(=O)[C@]1(Cl)C[C@@H](C)S[C@H]1C=O	5.3

C3H8BNO2 (±0.7 kJ/mol)

isomer	enthalpy above the lowest of these (kJ/mol)
N/C=C\CB(O)O	0.0
N/C=C/CB(O)O	8.9